## Bonds broken and formed (calculated, isolated molecules, 298.15 K, bond dissociation enthalpies in kJ/mol, ±2 kJ/mol)

O=C1CC(F)CN1C(F)(F)F + hydrogen bromide, Br → O=C1CC(Br)CN1C(F)(F)F + hydrogen fluoride, F
Broken: C-F in O=C1CC(F)CN1C(F)(F)F 468, Br-H in hydrogen bromide, Br 365
Formed: C-Br in O=C1CC(Br)CN1C(F)(F)F 282, F-H in hydrogen fluoride, F 570
ΔH = 833 - 852 = -19 kJ/mol

CCCC(COC)C(F)(F)F + chloromethane, CCl → methane, C + CCC(Cl)C(COC)C(F)(F)F
Broken: H-C in CCCC(COC)C(F)(F)F 414, C-Cl in chloromethane, CCl 350
Formed: H-C in methane, C 438, C-Cl in CCC(Cl)C(COC)C(F)(F)F 345
ΔH = 764 - 783 = -19 kJ/mol